Heats of reaction (calculated, gas phase, 298.15 K, ±0.6 kcal/mol)

| reaction | type | heat of reaction (kcal/mol) |
| --- | --- | --- |
| COCC(=O)CC=O + CO (methanol) → COCC(=O)CC(O)OC | addition of methanol to the carbonyl group | -14.3 |
| COCC(=O)CC=O + ClCl (chlorine) → O=CCC(=O)COCCl + Cl (hydrogen chloride) | chlorination of a saturated carbon | -31.5 |
| COCC(=O)CC=O + [H][H] (hydrogen) → COCC(=O)CCO | hydrogenation of the C=O bond | -19.9 |
| COCC(=O)CC=O + ClCl (chlorine) → COC(Cl)C(=O)CC=O + Cl (hydrogen chloride) | chlorination of a saturated carbon | -30.7 |
| COCC(=O)CC=O + CO (methanol) → COCC(O)(CC=O)OC | addition of methanol to the carbonyl group | -10.3 |
| COCC(=O)CC=O + OO (hydrogen peroxide) → COCC(=O)CC(=O)O + O (water) | oxidation of the C(=O)-H group with hydrogen peroxide | -88.5 |
| COCC(=O)CC=O + C#N (hydrogen cyanide) → COCC(=O)CC(O)C#N | addition of hydrogen cyanide to the carbonyl group | -15.3 |
| COCC(=O)CC=O + NO (hydroxylamine) → COCC(=O)CC=NO + O (water) | oxime formation | -12.7 |
| C1CC2SCCC2CS1 + OO (hydrogen peroxide) → O=S1CCC2CSCCC21 + O (water) | oxidation of the sulfur atom with hydrogen peroxide | -51.6 |
| C1CC2SCCC2CS1 + ClCl (chlorine) → ClC1SCCC2SCCC12 + Cl (hydrogen chloride) | chlorination of a saturated carbon | -28.7 |
| C1CC2SCCC2CS1 + ClCl (chlorine) → ClC1CSC2CCSCC12 + Cl (hydrogen chloride) | chlorination of a saturated carbon | -30.2 |
| C1CC2SCCC2CS1 + OO (hydrogen peroxide) → O=S1CCC2SCCC2C1 + O (water) | oxidation of the sulfur atom with hydrogen peroxide | -52.2 |
| CCN(C)C(=O)CCN + O (water) → CCNC + NCCC(=O)O | hydrolysis of the C(=O)-N bond | 6.0 |
| CCN(C)C(=O)CCN + ClCl (chlorine) → CC(Cl)N(C)C(=O)CCN + Cl (hydrogen chloride) | chlorination of a saturated carbon | -32.5 |
| CCN(C)C(=O)CCN + ClCl (chlorine) → CN(CCCl)C(=O)CCN + Cl (hydrogen chloride) | chlorination of a saturated carbon | -28.0 |
| CCN(C)C(=O)CCN + C (methane) → CC (ethane) + CN(C)C(=O)CCN | exchange of groups with methane | 4.5 |
| CCN(C)C(=O)CCN + C (methane) → CCCN + CCN(C)C=O | exchange of groups with methane | 8.2 |
| NCNc1c[nH]nn1 + ClCl (chlorine) → NCNc1nn[nH]c1Cl + Cl (hydrogen chloride) | chlorination of the aromatic ring | -25.2 |
| NCNc1c[nH]nn1 + ClCl (chlorine) → NC(Cl)Nc1c[nH]nn1 + Cl (hydrogen chloride) | chlorination of a saturated carbon | -34.5 |
| NCNc1c[nH]nn1 + O[N+](=O)[O-] (nitric acid) → NCNc1nn[nH]c1[N+](=O)[O-] + O (water) | nitration of the aromatic ring with nitric acid | -29.8 |
| N#Cc1cnno1 + ClCl (chlorine) → N#Cc1onnc1Cl + Cl (hydrogen chloride) | chlorination of the aromatic ring | -23.0 |
| N#Cc1cnno1 + O[N+](=O)[O-] (nitric acid) → N#Cc1onnc1[N+](=O)[O-] + O (water) | nitration of the aromatic ring with nitric acid | -15.8 |
| N#Cc1cnno1 + C (methane) → C#N (hydrogen cyanide) + Cc1cnno1 | exchange of groups with methane | -2.5 |
| N#Cc1cnno1 + O (water) → NC(=O)c1cnno1 | addition of water to the C≡N bond | -24.6 |
| SC1=CCC1 + [H][H] (hydrogen) → SC1CCC1 (mercaptocyclobutane) | hydrogenation of the C=C bond | -30.3 |
| SC1=CCC1 + O (water) → OC1CCC1S | addition of water to the C=C bond | -14.0 |
| SC1=CCC1 + Cl (hydrogen chloride) → SC1CCC1Cl | addition of hydrogen chloride to the C=C bond | -17.9 |
| SC1=CCC1 + ClCl (chlorine) → SC1=CC(Cl)C1 + Cl (hydrogen chloride) | chlorination of a saturated carbon | -31.0 |
| SC1=CCC1 + ClCl (chlorine) → SC1=CCC1Cl + Cl (hydrogen chloride) | chlorination of a saturated carbon | -31.0 |
| SC1=CCC1 + Cl (hydrogen chloride) → SC1(Cl)CCC1 | addition of hydrogen chloride to the C=C bond | -16.4 |
| SC1=CCC1 + Br (hydrogen bromide) → SC1CCC1Br | addition of hydrogen bromide to the C=C bond | -19.6 |
| SC1=CCC1 + BrBr (bromine) → SC1(Br)CCC1Br | addition of bromine to the C=C bond | -30.3 |
| C=NOC(=O)CB(O)O + ClCl (chlorine) → C=NOC(=O)C(Cl)B(O)O + Cl (hydrogen chloride) | chlorination of a saturated carbon | -21.8 |
| C=NOC(=O)CB(O)O + C (methane) → C=NOC=O + CCB(O)O | exchange of groups with methane | 13.9 |
| C=NOC(=O)CB(O)O + [H][H] (hydrogen) → CNOC(=O)CB(O)O | hydrogenation of the C=N bond | -21.9 |
| C=NOC(=O)CB(O)O + C (methane) → C=NOC(C)=O + CB(O)O | exchange of groups with methane | 5.8 |
| N#CNC(=O)NB(O)O + O (water) → N#CNC(=O)O + NB(O)O | hydrolysis of the C(=O)-N bond | 9.0 |
| N#CNC(=O)NB(O)O + O (water) → N#CN + O=C(O)NB(O)O | hydrolysis of the C(=O)-N bond | -2.4 |
| N#CNC(=O)NB(O)O + O (water) → NC(=O)NC(=O)NB(O)O | addition of water to the C≡N bond | -34.8 |